Bond lengths and angles of O=[N+]([O-])Oc1ccc(-c2ccccc2)cc1 (computed, isolated molecules, atoms numbered as in the SMILES, hydrogens last):

bond     length (Å)
O1=N2    1.193
N2-O3    1.198
N2-O4    1.449
O4-C5    1.394
C5:C6    1.385
C6:C7    1.388
C7:C8    1.398
C8-C9    1.479
C9:C10   1.397
C10:C11  1.390
C11:C12  1.391
C12:C13  1.391
C13:C14  1.389
C8:C15   1.399
C15:C16  1.387
C16:C5   1.385
C14:C9   1.397

angle      value (degrees)
O1-N2-O3   131.0
O1-N2-O4   111.8
O3-N2-O4   117.2
N2-O4-C5   113.0
O4-C5-C6   118.9
O4-C5-C16  119.4
C6-C5-C16  121.6
C5-C6-C7   118.9
C6-C7-C8   120.9
C7-C8-C9   120.7
C7-C8-C15  118.7
C9-C8-C15  120.5
C8-C9-C10  120.7
C8-C9-C14  120.6